A distorted molecule: calculated positions (Å) and forces (eV/Å, ±0.009); atoms in the order of the SMILES, hydrogens last

C#C/C=C(/O)CCN

Energy above the relaxed shape: 0.26 eV

{"atoms": ["C", "C", "C", "C", "O", "C", "C", "N", "H", "H", "H", "H", "H", "H", "H", "H", "H"],
 "positions": [[0.42, -2.59, -2.49], [-0.24, -2.14, -1.61], [-1.01, -1.71, -0.52], [-0.64, -0.71, 0.27], [-1.43, -0.31, 1.31], [0.67, 0.08, 0.15], [0.43, 1.57, 0.16], [-0.01, 2.0, 1.5], [1.04, -2.94, -3.31], [-1.97, -2.16, -0.28], [-1.09, 0.55, 1.65], [1.13, -0.19, -0.77], [1.33, -0.19, 0.92], [-0.38, 1.85, -0.52], [1.39, 2.06, -0.16], [-0.35, 2.95, 1.56], [0.81, 1.97, 2.21]],
 "forces": [[1.97, -1.1, -2.66], [-1.28, 0.49, 1.78], [-0.6, -0.15, 0.05], [0.77, 1.35, 1.14], [0.08, -0.23, -0.3], [-1.82, -0.24, -0.88], [1.06, 0.94, 0.06], [1.63, 0.09, 2.06], [-0.54, 0.25, 0.65], [0.16, -0.1, -0.26], [0.0, -0.21, -0.13], [0.29, -0.19, -0.58], [0.71, -0.29, 1.07], [0.24, -0.11, -0.1], [-1.04, -0.21, 0.17], [0.03, -0.18, -0.4], [-1.65, -0.12, -1.64]]}